Heats of reaction (calculated, isolated molecules, 298.15 K, ±1.8 to 4 kJ/mol)

reaction,type,heat of reaction (kJ/mol)
CC(=O)N=CBr + ClCl (chlorine) → O=C(CCl)N=CBr + Cl (hydrogen chloride),chlorination of a saturated carbon,-97
CC(=O)N=CBr + C (methane) → CC (ethane) + O=CN=CBr,exchange of groups with methane,48
CC(=O)N=CBr + Cl (hydrogen chloride) → CC(=O)N=CCl + Br (hydrogen bromide),exchange of bromine for chlorine,5
CC(=O)N=CBr + [H][H] (hydrogen) → CC(=O)NCBr,hydrogenation of the C=N bond,-141
NC(=O)c1ccncc1Cc1ccccc1 + ClCl (chlorine) → NC(=O)c1ccncc1C(Cl)c1ccccc1 + Cl (hydrogen chloride),chlorination of a saturated carbon,-112
NC(=O)c1ccncc1Cc1ccccc1 + O (water) → N (ammonia) + O=C(O)c1ccncc1Cc1ccccc1,hydrolysis of the C(=O)-N bond,9
NC(=O)c1ccncc1Cc1ccccc1 + ClCl (chlorine) → NC(=O)c1ccncc1Cc1ccccc1Cl + Cl (hydrogen chloride),chlorination of the aromatic ring,-124
NC(=O)c1ccncc1Cc1ccccc1 + O[N+](=O)[O-] (nitric acid) → NC(=O)c1ccncc1Cc1ccc([N+](=O)[O-])cc1 + O (water),nitration of the aromatic ring with nitric acid,-130
NC(=O)c1ccncc1Cc1ccccc1 + C (methane) → Cc1ccncc1Cc1ccccc1 + NC=O (formamide),exchange of groups with methane,26
NC(=O)c1ccncc1Cc1ccccc1 + C (methane) → Cc1ccccc1 (toluene) + Cc1cnccc1C(N)=O,exchange of groups with methane,16
NC(=O)c1ccncc1Cc1ccccc1 + O[N+](=O)[O-] (nitric acid) → NC(=O)c1ccncc1Cc1ccccc1[N+](=O)[O-] + O (water),nitration of the aromatic ring with nitric acid,-119
NC(=O)c1ccncc1Cc1ccccc1 + ClCl (chlorine) → NC(=O)c1ccncc1Cc1ccc(Cl)cc1 + Cl (hydrogen chloride),chlorination of the aromatic ring,-124
COC(=O)c1csc(C(C)C)n1 + ClCl (chlorine) → COC(=O)c1nc(C(C)C)sc1Cl + Cl (hydrogen chloride),chlorination of the aromatic ring,-92
COC(=O)c1csc(C(C)C)n1 + O (water) → CC(C)c1nc(C(=O)O)cs1 + CO (methanol),hydrolysis of the C(=O)-O bond,15
COC(=O)c1csc(C(C)C)n1 + ClCl (chlorine) → COC(=O)c1csc(C(C)CCl)n1 + Cl (hydrogen chloride),chlorination of a saturated carbon,-118
COC(=O)c1csc(C(C)C)n1 + ClCl (chlorine) → CC(C)c1nc(C(=O)OCCl)cs1 + Cl (hydrogen chloride),chlorination of a saturated carbon,-118
COC(=O)c1csc(C(C)C)n1 + C (methane) → COC=O (methyl formate) + Cc1csc(C(C)C)n1,exchange of groups with methane,26
COC(=O)c1csc(C(C)C)n1 + O[N+](=O)[O-] (nitric acid) → COC(=O)c1nc(C(C)C)sc1[N+](=O)[O-] + O (water),nitration of the aromatic ring with nitric acid,-78